## Computed bond lengths and angles (isolated molecules, atoms numbered as in the SMILES, hydrogens last)

### C1CC[C@H]2OCOCC[C@@H]2C1

bond	length (Å)
C1-C2	1.522
C2-C3	1.522
C3-C4	1.518
C4-O5	1.421
O5-C6	1.397
C6-O7	1.395
O7-C8	1.422
C8-C9	1.521
C9-C10	1.528
C10-C11	1.532
C11-C1	1.522
C10-C4	1.532

angle	value (degrees)
C2-C1-C11	110.5
C1-C2-C3	110.4
C2-C3-C4	112.1
C3-C4-O5	105.2
C3-C4-C10	112.1
O5-C4-C10	114.0
C4-O5-C6	116.5
O5-C6-O7	113.0
C6-O7-C8	116.7
O7-C8-C9	115.4
C8-C9-C10	115.3
C9-C10-C11	109.3
C9-C10-C4	111.8
C11-C10-C4	109.3

### CCOc1cccc(Br)c1

bond	length (Å)
C1-C2	1.508
C2-O3	1.422
O3-C4	1.356
C4:C5	1.397
C5:C6	1.383
C6:C7	1.395
C7:C8	1.382
C8-Br9	1.891
C8:C10	1.392
C10:C4	1.393

angle	value (degrees)
C1-C2-O3	107.2
C2-O3-C4	117.6
O3-C4-C5	115.8
O3-C4-C10	124.0
C5-C4-C10	120.2
C4-C5-C6	119.9
C5-C6-C7	121.0
C6-C7-C8	118.0
C7-C8-Br9	119.3
C7-C8-C10	122.5
Br9-C8-C10	118.2
C8-C10-C4	118.4